**Calculated electron affinities of radicals (gas phase, 298.15 K, from a machine-learned potential, ±0.6 kcal/mol)**

radical	anion	electron affinity (kcal/mol)
[O]CCC1CCCC1	[O-]CCC1CCCC1	43.2
[O]CCC1CCC(c2ccc(C(F)(F)F)cc2)C1	[O-]CCC1CCC(c2ccc(C(F)(F)F)cc2)C1	53.1